Reaction thermochemistry, calculated (gas phase, 298.15 K, from a machine-learned potential, ±0.6 kcal/mol):

| reaction | ΔH (kcal/mol) | Gibbs energy of reaction (kcal/mol) | log10 K |
| --- | --- | --- | --- |
| CSCC=CCc1ccccc1 + hydrogen bromide (Br) = CSCCC(Br)Cc1ccccc1 | -16.5 | -5.6 | 4.1 |
| CSCC=CCc1ccccc1 + hydrogen ([H][H]) = CSCCCCc1ccccc1 | -27.4 | -18.2 | 13.4 |
| CSCC=CF + hydrogen bromide (Br) = CSCC(Br)CF | -15.4 | -4.4 | 3.2 |
| CSCC=CF + hydrogen bromide (Br) = CSCCC(F)Br | -16.4 | -5.6 | 4.1 |